Interaction energies, calculated (gas phase, molecules kept rigid in the shapes that they have in contact, zero with the same shapes far apart, from a machine-learned potential, ±0.1 kcal/mol)

C[SiH2][SiH3] and C=C, Si···C:

distance (Å): energy (kcal/mol)
- 3.63: -1.0
- 3.83: -1.7
- 4.03: -1.9
- 4.23: -1.8
- 4.43: -1.6
- 4.73: -1.2
- 5.03: -0.9
- 5.53: -0.6
- 6.03: -0.3
- 7.03: -0.1
- 8.03: -0.1
- 10.03: 0.0

SCCCl and CC(=O)O, Cl···H:

- 1.95: -2.2
- 2.15: -5.7
- 2.35: -6.4
- 2.55: -6.0
- 2.75: -5.2
- 3.05: -4.0
- 3.35: -2.9
- 3.85: -1.8
- 4.35: -1.1
- 5.35: -0.5
- 6.35: -0.2
- 8.35: -0.1

O[C@@H]1CN1 and Fc1ccccc1, N···C:

- 3.00: -1.2
- 3.20: -4.4
- 3.40: -5.1
- 3.60: -4.7
- 3.80: -4.1
- 4.10: -3.0
- 4.40: -2.2
- 4.90: -1.2
- 5.40: -0.7
- 6.40: -0.3
- 7.40: -0.1
- 9.40: 0.0